**Electron affinities of radicals (computed, gas phase, 298.15 K, ±0.4 kcal/mol)**

radical: anion; electron affinity (kcal/mol)
- CB(C)CB([O])O: CB(C)CB([O-])O; 73.1